Calculated reaction thermochemistry (gas phase, 298.15 K, ±3 kJ/mol)

reaction,heat of reaction (kJ/mol)
CN=CC[Si](C)(C)C + ClCl (chlorine) → C[Si](C)(C)CC=NCCl + Cl (hydrogen chloride),-122
C=C(C)C1CCO1 + Cl (hydrogen chloride) → CC(CCl)C1CCO1,-59
C=CC(N=C=O)S(C)=O + Br (hydrogen bromide) → CC(Br)C(N=C=O)S(C)=O,-76